Computed positions (Å), a relaxed molecule. Atoms in the order of the SMILES, hydrogens last

atom x y z
Cl1 0.56 1.60 2.58
C2 0.12 0.81 1.11
C3 0.85 -0.22 0.67
O4 0.63 -0.93 -0.47
C5 -0.36 -0.49 -1.33
Br6 -2.16 -0.92 -0.70
H7 -0.76 1.20 0.64
H8 1.70 -0.60 1.21
H9 -0.24 -1.03 -2.26
H10 -0.34 0.59 -1.47

Bonds of each atom but hydrogen, with their lengths:
Cl1: C2 1.73
C2: Cl1 1.73, C3 1.34, H7 1.07
C3: C2 1.34, O4 1.36, H8 1.08
O4: C3 1.36, C5 1.38
C5: O4 1.38, Br6 1.95, H9 1.08, H10 1.09
Br6: C5 1.95

Double bond: C2=C3

SMILES: Cl/C=C/OCBr